**Calculated bonds broken and formed (gas phase, 298.15 K, bond dissociation enthalpies in kJ/mol, ±2 kJ/mol)**

CCC1CC(C=O)OC1=O + ClCl (chlorine) → Cl (hydrogen chloride) + O=CC1CC(CCCl)C(=O)O1: ΔH -119.6 kJ/mol
  broken: H-C in CCC1CC(C=O)OC1=O 425.2, Cl-Cl in ClCl (chlorine) 242.0
  formed: H-Cl in Cl (hydrogen chloride) 431.1, C-Cl in O=CC1CC(CCCl)C(=O)O1 355.7

COc1ccc(C(C)=N)cc1 + CCl (chloromethane) → CC(C)=N + COc1ccc(Cl)cc1: ΔH 5.0 kJ/mol
  broken: C-C in COc1ccc(C(C)=N)cc1 434.5, C-Cl in CCl (chloromethane) 349.7
  formed: C-C in CC(C)=N 371.1, C-Cl in COc1ccc(Cl)cc1 408.1